Calculated positions (Å) and forces (kJ/mol/Å, ±0.9), a distorted molecule. Atoms in the order of the SMILES, hydrogens last

## C(=C/c1cccs1)/c1ccncc1

Energy above the relaxed shape: 658.1 kJ/mol

C1: at (1.463, -0.815, 0.608); force (1162.3, -123.8, -886.2)
C2: at (0.760, -0.947, 1.567); force (-68.2, -289.1, 1171.6)
C3: at (-0.357, -0.287, 1.795); force (-1060.2, 425.6, 152.3)
C4: at (-1.241, 0.828, 1.132); force (599.5, -182.3, -51.1)
C5: at (-2.477, 1.129, 1.655); force (222.7, -341.5, 162.2)
C6: at (-2.690, 0.208, 2.670); force (-541.9, 50.5, 293.0)
S7: at (-1.569, -0.917, 3.138); force (216.8, 60.5, -214.4)
C8: at (1.205, -0.450, -0.789); force (-224.6, -47.8, 55.2)
C9: at (-0.009, -0.873, -1.375); force (-30.6, 67.4, -39.6)
C10: at (-0.265, -0.378, -2.706); force (127.8, 8.1, 89.7)
N11: at (0.518, 0.458, -3.403); force (286.2, -234.9, 113.6)
C12: at (2.003, 0.518, -2.837); force (-606.1, 287.6, -287.6)
C13: at (2.132, 0.323, -1.524); force (-148.9, -200.7, -64.7)
H14: at (2.687, -1.241, 0.759); force (-337.9, 122.1, -59.7)
H15: at (1.288, -1.367, 2.755); force (-144.9, 86.6, -365.2)
H16: at (-0.624, 1.408, 0.367); force (-135.4, -62.5, 91.2)
H17: at (-2.984, 1.980, 1.448); force (-178.0, 196.7, -63.5)
H18: at (-3.758, 0.135, 3.393); force (315.2, 48.6, -221.6)
H19: at (-0.942, -1.385, -0.872); force (244.9, 76.0, -66.0)
H20: at (-1.166, -0.801, -3.107); force (-60.2, 73.1, -68.4)
H21: at (2.426, 1.294, -3.506); force (68.3, -101.9, 81.3)
H22: at (2.986, 0.627, -1.098); force (293.6, 81.8, 177.7)